**Conformers of C=C(C)C[C@H](CN)OC(C)=O (calculated, gas phase, atoms numbered as in the SMILES, hydrogens last, from a machine-learned potential, ±0.4 kJ/mol)**

conformer	shape	energy above the lowest (kJ/mol)
1	C1-C2-C4-C5 -107°; C2-C4-C5-C6 -180°; C4-C5-C6-N7 179°; C5-C6-N7-H22 67°; C4-C5-O8-C9 -98°	0.00
2	C1-C2-C4-C5 117°; C2-C4-C5-C6 -65°; C4-C5-C6-N7 178°; C5-C6-N7-H22 67°; C4-C5-O8-C9 -83°	0.87
3	C1-C2-C4-C5 8°; C2-C4-C5-C6 -171°; C4-C5-C6-N7 -176°; C5-C6-N7-H22 -53°; C4-C5-O8-C9 -132°	2.99
4	C1-C2-C4-C5 -116°; C2-C4-C5-C6 -174°; C4-C5-C6-N7 71°; C5-C6-N7-H22 76°; C4-C5-O8-C9 -150°	3.49
5	C1-C2-C4-C5 -113°; C2-C4-C5-C6 52°; C4-C5-C6-N7 175°; C5-C6-N7-H22 -59°; C4-C5-O8-C9 -80°	4.34